Conformers (calculated, gas phase, atoms numbered as in the SMILES, hydrogens last, ±0.4 kJ/mol)

**O=S(=O)(Nc1nc[nH]n1)[C@H]1C[C@@H](/C=C/C(F)(F)F)CS1**

| conformer | shape | ΔE (kJ/mol) |
| --- | --- | --- |
| 1 | O1-S2-N4-C5 48°; S2-N4-C5-N6 18°; O1-S2-C10-C11 69°; C11-C12-C13-C14 -119°; C13-C14-C15-F16 4° | 0.0 |
| 2 | O1-S2-N4-C5 -173°; S2-N4-C5-N6 -180°; O1-S2-C10-C11 -60°; C11-C12-C13-C14 -122°; C13-C14-C15-F16 121° | 0.5 |
| 3 | O1-S2-N4-C5 -31°; S2-N4-C5-N6 133°; O1-S2-C10-C11 177°; C11-C12-C13-C14 -120°; C13-C14-C15-F16 -119° | 1.3 |
| 4 | O1-S2-N4-C5 -33°; S2-N4-C5-N6 135°; O1-S2-C10-C11 -180°; C11-C12-C13-C14 -121°; C13-C14-C15-F16 122° | 3.4 |
| 5 | O1-S2-N4-C5 54°; S2-N4-C5-N6 -177°; O1-S2-C10-C11 69°; C11-C12-C13-C14 124°; C13-C14-C15-F16 -119° | 3.8 |

**COC/C=N/Cc1ccco1**

| conformer | shape | ΔE (kJ/mol) |
| --- | --- | --- |
| 1 | C1-O2-C3-C4 70°; O2-C3-C4-N5 -124°; C4-N5-C6-C7 -110°; N5-C6-C7-C8 -113° | 0.0 |
| 2 | C1-O2-C3-C4 -178°; O2-C3-C4-N5 -146°; C4-N5-C6-C7 108°; N5-C6-C7-C8 110° | 1.7 |
| 3 | C1-O2-C3-C4 -72°; O2-C3-C4-N5 130°; C4-N5-C6-C7 123°; N5-C6-C7-C8 -1° | 2.2 |
| 4 | C1-O2-C3-C4 -73°; O2-C3-C4-N5 127°; C4-N5-C6-C7 119°; N5-C6-C7-C8 -104° | 3.6 |

**O=C(Nc1ccccc1)[C@H]1CCC[C@H]2Sc3oncc3[C@@H]21**

| conformer | shape | ΔE (kJ/mol) |
| --- | --- | --- |
| 1 | O1-C2-N3-C4 -1°; C2-N3-C4-C5 -179°; O1-C2-C10-C11 -49°; C2 on C10 equatorial; S15 on C14 equatorial; C20 on C21 equatorial | 0.0 |
| 2 | O1-C2-N3-C4 3°; C2-N3-C4-C5 -2°; O1-C2-C10-C11 -100°; C2 on C10 equatorial; S15 on C14 equatorial; C20 on C21 equatorial | 2.2 |
| 3 | O1-C2-N3-C4 1°; C2-N3-C4-C5 -3°; O1-C2-C10-C11 154°; C2 on C10 equatorial; S15 on C14 equatorial; C20 on C21 equatorial | 7.5 |
| 4 | O1-C2-N3-C4 175°; C2-N3-C4-C5 -57°; O1-C2-C10-C11 -64°; C2 on C10 equatorial; S15 on C14 equatorial; C20 on C21 equatorial | 11.7 |
| 5 | O1-C2-N3-C4 -176°; C2-N3-C4-C5 -1°; O1-C2-C10-C11 -104°; C2 on C10 equatorial; S15 on C14 equatorial; C20 on C21 equatorial | 20.0 |

**O=C(Nc1ccccc1)[C@H]1CCC[C@@H]2Sc3oncc3[C@H]21**

| conformer | shape | ΔE (kJ/mol) |
| --- | --- | --- |
| 1 | O1-C2-N3-C4 -2°; C2-N3-C4-C5 5°; O1-C2-C10-C11 23°; C2 on C10 axial; S15 on C14 equatorial; C20 on C21 equatorial | 0.0 |
| 2 | O1-C2-N3-C4 -4°; C2-N3-C4-C5 -178°; O1-C2-C10-C11 -45°; C2 on C10 axial; S15 on C14 equatorial; C20 on C21 equatorial | 4.7 |
| 3 | O1-C2-N3-C4 -6°; C2-N3-C4-C5 9°; O1-C2-C10-C11 -39°; C2 on C10 axial; S15 on C14 equatorial; C20 on C21 equatorial | 4.8 |
| 4 | O1-C2-N3-C4 0°; C2-N3-C4-C5 6°; O1-C2-C10-C11 165°; C2 on C10 axial; S15 on C14 equatorial; C20 on C21 equatorial | 13.2 |